# Calculated conformers of COCN(CCCc1cnon1)[C@@H]1[C@@H]2CC[C@@H]2[C@@H](S)C[C@@H]1C(N)=O (gas phase, atoms numbered as in the SMILES, hydrogens last, machine-learned potential, ±0.4 kJ/mol)

conformer: shape | relative energy (kJ/mol)
1: C1-O2-C3-N4 70°; O2-C3-N4-C5 -150°; C3-N4-C5-C6 82°; N4-C5-C6-C7 176°; C5-C6-C7-C8 -59°; N4 on C13 equatorial; C15 on C14 axial; C16 on C17 axial; S19 on C18 equatorial; C22 on C21 axial; hydrogen bond N23-H···N4 1.97 Å | 0.00
2: C1-O2-C3-N4 67°; O2-C3-N4-C5 43°; C3-N4-C5-C6 53°; N4-C5-C6-C7 62°; C5-C6-C7-C8 68°; N4 on C13 equatorial; C15 on C14 axial; C16 on C17 equatorial; S19 on C18 equatorial; C22 on C21 axial; hydrogen bond N23-H···N12 2.14 Å | 0.54
3: C1-O2-C3-N4 179°; O2-C3-N4-C5 -67°; C3-N4-C5-C6 92°; N4-C5-C6-C7 79°; C5-C6-C7-C8 69°; N4 on C13 equatorial; C15 on C14 axial; C16 on C17 axial; S19 on C18 equatorial; C22 on C21 axial; hydrogen bond N23-H···N4 1.99 Å | 2.14
4: C1-O2-C3-N4 -180°; O2-C3-N4-C5 -61°; C3-N4-C5-C6 -56°; N4-C5-C6-C7 -59°; C5-C6-C7-C8 85°; N4 on C13 equatorial; C15 on C14 axial; C16 on C17 axial; S19 on C18 equatorial; C22 on C21 axial; hydrogen bond N23-H···N4 2.02 Å | 2.59
5: C1-O2-C3-N4 -69°; O2-C3-N4-C5 118°; C3-N4-C5-C6 65°; N4-C5-C6-C7 -170°; C5-C6-C7-C8 70°; N4 on C13 equatorial; C15 on C14 axial; C16 on C17 axial; S19 on C18 equatorial; C22 on C21 axial; hydrogen bond N23-H···O2 1.90 Å | 3.00